**Interaction energies (computed, gas phase, molecules kept rigid in the shapes that they have in contact, zero with the same shapes far apart, ±0.004 eV)**

ethylene (C=C) and urea (NC(N)=O), C···N:

{"distance_angstrom": 3.11, "energy_ev": -0.082}
{"distance_angstrom": 3.31, "energy_ev": -0.147}
{"distance_angstrom": 3.51, "energy_ev": -0.162}
{"distance_angstrom": 3.71, "energy_ev": -0.154}
{"distance_angstrom": 3.91, "energy_ev": -0.135}
{"distance_angstrom": 4.21, "energy_ev": -0.105}
{"distance_angstrom": 4.51, "energy_ev": -0.078}
{"distance_angstrom": 5.01, "energy_ev": -0.047}
{"distance_angstrom": 5.51, "energy_ev": -0.029}
{"distance_angstrom": 6.51, "energy_ev": -0.011}
{"distance_angstrom": 7.51, "energy_ev": -0.005}
{"distance_angstrom": 9.51, "energy_ev": -0.002}

CP(C)CCF and pyrrole (c1cc[nH]c1), F···N:

{"distance_angstrom": 2.57, "energy_ev": -0.155}
{"distance_angstrom": 2.77, "energy_ev": -0.266}
{"distance_angstrom": 2.97, "energy_ev": -0.290}
{"distance_angstrom": 3.17, "energy_ev": -0.277}
{"distance_angstrom": 3.37, "energy_ev": -0.248}
{"distance_angstrom": 3.67, "energy_ev": -0.200}
{"distance_angstrom": 3.97, "energy_ev": -0.157}
{"distance_angstrom": 4.47, "energy_ev": -0.103}
{"distance_angstrom": 4.97, "energy_ev": -0.068}
{"distance_angstrom": 5.97, "energy_ev": -0.031}
{"distance_angstrom": 6.97, "energy_ev": -0.016}
{"distance_angstrom": 8.97, "energy_ev": -0.005}